Geometry (calculated, gas phase, Å, at the energy minimum)

Cc1cc(/C=N/O)nc2noc(C#N)c12, C9H6N4O2

Rotational constants (GHz): 1.505, 0.333, 0.273

21
Cc1cc(/C=N/O)nc2noc(C#N)c12 C9H6N4O2
O -0.8148 4.7581 0.7214
C -0.6093 -0.7195 -0.1951
H -1.7315 5.0334 0.6443
H -1.6764 1.1123 -0.0057
H -2.6979 -1.0541 -0.4963
C 1.3440 -2.4360 -0.2630
C -0.7159 0.6195 0.0212
H -1.8427 -2.3999 0.2724
N 1.6797 0.9984 0.3658
C -1.7682 -1.6163 -0.4820
C 0.7242 -1.2248 -0.1272
C 1.8076 -0.3401 0.1496
H -1.6414 -2.1108 -1.4453
H 1.1768 3.4543 0.7502
C 0.4460 1.4343 0.2969
N 2.9731 -0.9690 0.1757
O 2.6709 -2.2886 -0.0850
C 0.2880 2.8726 0.5298
N 0.4094 -4.7832 -0.7603
C 0.8540 -3.7370 -0.5372
N -0.8757 3.3964 0.4698

C[S@](=O)CC=S, C3H6OS2

Rotational constants (GHz): 4.877, 1.287, 1.189

12
C[S@](=O)CC=S C3H6OS2
H 0.8746 -0.9181 -1.0956
C 1.5214 -0.2414 -0.5420
H 1.6334 0.7073 -1.0645
C -1.5499 -0.1615 -0.2492
C -0.7504 0.7938 0.5587
H -0.5404 1.7179 0.0227
S -2.0047 0.0889 -1.7793
H -1.7941 -1.0938 0.2537
H 2.4942 -0.6985 -0.3811
O 0.5238 -1.2625 1.6797
H -1.2492 1.0098 1.5053
S 0.8415 0.0581 1.0917

CC(C)(C)c1ccc2nc(C(C)(C)C)[nH]c2c1, C15H22N2

Rotational constants (GHz): 1.321, 0.213, 0.199

39
CC(C)(C)c1ccc2nc(C(C)(C)C)[nH]c2c1 C15H22N2
H -2.0718 -0.7317 5.0681
H 2.1053 -2.4412 -3.3616
H 3.6414 -0.7246 -2.2551
C -0.7891 -0.4901 -0.8807
C 0.2244 0.0517 -0.0825
H 3.8965 -0.0271 -3.8520
H 0.7123 -1.8960 -4.2961
C -2.2115 -0.4526 1.0291
H -0.5319 1.1533 5.0740
C -1.8624 -0.9259 4.0148
C -0.2733 0.9737 4.0302
C -1.1865 0.0938 1.8365
H -2.3844 2.3151 2.9276
H -2.8374 -1.1664 -0.9037
N -0.3330 -0.6905 -2.1739
H -2.7490 -1.3773 3.5722
H -2.8591 1.5793 4.4653
H 1.3668 1.7733 -3.8900
C 3.2621 0.0096 -2.9672
C 1.8184 -0.2887 -3.3649
C -1.4788 0.3786 3.3070
H -3.5444 0.9874 2.9511
H 0.8664 0.7689 1.8455
H 2.2174 0.5161 -0.6940
C -2.6391 1.3744 3.4164
C 0.0552 0.3513 1.2679
C 1.3232 0.7818 -4.3422
H 0.2929 0.5807 -4.6290
H -3.1756 -0.6519 1.4768
H 3.3655 1.0081 -2.5376
C 0.9123 -0.2871 -2.1626
C -2.0368 -0.7478 -0.3108
C 1.7410 -1.6625 -4.0319
H 2.3525 -1.6691 -4.9350
H 0.5816 0.2970 4.0108
H 1.9460 0.7843 -5.2379
H -1.0491 -1.6494 3.9534
H 0.0270 1.9264 3.5925
N 1.3050 0.1751 -0.9302

CO/C(Cc1ccc([N+](=O)[O-])cc1)=N\CB(O)O, C10H13BN2O5

Rotational constants (GHz): 0.553, 0.226, 0.175

31
CO/C(Cc1ccc([N+](=O)[O-])cc1)=N\CB(O)O C10H13BN2O5
H 1.4646 -1.3107 -1.3373
O 1.4744 1.9841 -4.7576
H 2.0022 -1.1755 1.1367
O -0.2374 -1.6045 2.6425
C -2.3779 -1.1802 1.1104
O 1.3374 3.8365 -3.6436
C 1.2590 1.8246 -0.0800
B -3.3851 -0.8625 -0.0642
N -1.0636 -0.6366 0.7523
C 1.2975 -0.3432 1.1893
H 1.2218 3.6286 -1.2705
H 1.5763 -2.6072 2.8512
H -2.7277 -0.7388 2.0487
C 1.3295 0.4341 -0.0944
H -5.1803 -1.0297 -0.7587
C 1.4185 -0.2302 -1.3175
H 0.5124 -2.5165 4.2646
C 1.4366 0.4756 -2.5106
N 1.3938 2.6177 -3.7158
H -2.0213 0.0443 -1.0076
O -4.6755 -1.2903 0.0143
H 1.6284 0.2913 2.0139
H 1.4393 -1.0893 3.7746
O -2.9556 -0.1634 -1.1457
H 1.1844 2.3475 0.8638
H -2.3191 -2.2548 1.3060
H 1.5033 -0.0208 -3.4655
C -0.0791 -0.8763 1.5073
C 1.2761 2.5516 -1.2631
C 0.9014 -1.9652 3.4156
C 1.3656 1.8597 -2.4592

CC(=O)O[C@H](C[N+](=O)[O-])[Si](C)(C)C, C7H15NO4Si

Rotational constants (GHz): 0.857, 0.567, 0.422

28
CC(=O)O[C@H](C[N+](=O)[O-])[Si](C)(C)C C7H15NO4Si
C 0.7365 -1.5375 1.1414
O 1.6418 -1.0890 0.4805
H -1.6325 2.2937 -1.7251
H 1.1630 1.1966 -2.3988
C 0.8724 -2.5398 2.2438
C -0.8256 -0.3071 -0.1604
H -1.0356 -0.4639 -2.2932
H 0.3434 -1.4021 -1.6295
H 1.9224 -2.6950 2.4624
H -0.8335 3.5868 -0.8411
C 0.6089 1.8090 1.5624
C 1.4962 1.4425 -1.3887
H 1.4485 1.1982 1.8904
O -0.5459 -1.1892 0.9549
H 1.9035 2.4549 -1.4244
H -2.0726 2.6142 -0.0487
H -1.8857 -0.0885 -0.0250
C -0.6732 -1.0650 -1.4623
O -0.9651 -3.3714 -1.3405
H 0.3414 -2.1977 3.1288
H -0.2145 1.6729 2.2648
O -2.7395 -2.1274 -1.4624
H 0.9140 2.8557 1.6096
Si 0.0868 1.3852 -0.1734
H 2.2928 0.7559 -1.1113
C -1.2360 2.5770 -0.7479
N -1.5304 -2.2931 -1.4296
H 0.4186 -3.4759 1.9232

CC(=O)O[C@H](C)OS(C)(=O)=O, C5H10O5S

Rotational constants (GHz): 1.700, 0.661, 0.553

21
CC(=O)O[C@H](C)OS(C)(=O)=O C5H10O5S
H -2.3123 -1.9395 2.2973
H -0.9040 -2.2332 -1.9564
C 1.0623 2.4942 -0.0578
H -0.8019 0.1172 -1.0707
C 0.0536 -1.7658 -1.7380
H 1.5581 2.3685 0.8995
C -1.2093 -0.3953 1.3405
S 1.6134 1.2200 -1.1318
C -0.1371 -0.6718 -0.7298
H 0.4636 -1.3405 -2.6499
O 0.9027 1.3122 -2.3650
O -1.3366 0.7819 1.1332
H -0.0151 2.4256 0.0514
H 0.7390 -2.5112 -1.3416
H -2.1445 -0.4354 3.2414
H 1.3561 3.4311 -0.5233
O 1.1365 -0.0979 -0.3788
H -0.7746 -1.5597 3.0570
O -0.6344 -1.2495 0.4559
C -1.6455 -1.1248 2.5706
O 3.0299 1.1738 -1.1037